Reaction enthalpies from bond strengths (calculated, gas phase, 298.15 K, bond dissociation enthalpies in kJ/mol, ±3 kJ/mol):

CC(C)COC(=O)c1cccc(F)c1 + Cl (hydrogen chloride) → CC(Cl)COC(=O)c1cccc(F)c1 + C (methane): ΔH 12.3 kJ/mol
  broken: C-C in CC(C)COC(=O)c1cccc(F)c1 373.4, Cl-H in Cl (hydrogen chloride) 431.1
  formed: C-Cl in CC(Cl)COC(=O)c1cccc(F)c1 354.2, C-H in C (methane) 438.0

CC(C)COC(=O)c1cccc(O)c1 + OO (hydrogen peroxide) → O=C(O)c1cccc(O)c1 + CC(C)COO: ΔH -12.1 kJ/mol
  broken: C-O in CC(C)COC(=O)c1cccc(O)c1 420.6, O-O in OO (hydrogen peroxide) 209.5
  formed: C-O in O=C(O)c1cccc(O)c1 458.8, O-O in CC(C)COO 183.4